**Conformers (calculated, gas phase, atoms numbered as in the SMILES, hydrogens last, from a machine-learned potential, ±0.1 kcal/mol)**

**NCCOc1cccc(C=O)c1**

conformer	shape	ΔE (kcal/mol)
1	H13-N1-C2-C3 -56°; N1-C2-C3-O4 62°; C2-C3-O4-C5 -178°; C3-O4-C5-C6 179°; C8-C9-C10-O11 -180°	0.00
2	H13-N1-C2-C3 -179°; N1-C2-C3-O4 -66°; C2-C3-O4-C5 179°; C3-O4-C5-C6 179°; C8-C9-C10-O11 0°	0.70
3	H13-N1-C2-C3 63°; N1-C2-C3-O4 -65°; C2-C3-O4-C5 179°; C3-O4-C5-C6 -1°; C8-C9-C10-O11 -180°	0.70
4	H13-N1-C2-C3 62°; N1-C2-C3-O4 62°; C2-C3-O4-C5 -177°; C3-O4-C5-C6 178°; C8-C9-C10-O11 -1°	0.96
5	H13-N1-C2-C3 60°; N1-C2-C3-O4 -180°; C2-C3-O4-C5 -180°; C3-O4-C5-C6 -180°; C8-C9-C10-O11 180°	0.99

**C#C[C@H]1C(=O)NC(=O)[C@H]1c1ccc(N)cc1**

conformer	shape	ΔE (kcal/mol)
1	C7-C9-C10-C11 66°; C12-C13-N14-H23 -26°	0.00
2	C7-C9-C10-C11 -124°; C12-C13-N14-H23 156°	0.05
3	C7-C9-C10-C11 36°; C12-C13-N14-H23 26°	0.36

**Clc1ccc(C#CCOc2ccccc2)cc1**

conformer	shape	ΔE (kcal/mol)
1	C7-C8-O9-C10 -71°; C8-O9-C10-C11 180°	0.00
2	C7-C8-O9-C10 -72°; C8-O9-C10-C11 2°	0.04
3	C7-C8-O9-C10 179°; C8-O9-C10-C11 -179°	0.94
4	C7-C8-O9-C10 179°; C8-O9-C10-C11 -179°	0.95
5	C7-C8-O9-C10 -63°; C8-O9-C10-C11 107°	1.98

**c1cc2cnncc2nc1NCc1nnon1**

conformer	shape	ΔE (kcal/mol)
1	N9-C10-N11-C12 -12°; C10-N11-C12-C13 -65°; N11-C12-C13-N14 -40°	0.00
2	N9-C10-N11-C12 10°; C10-N11-C12-C13 -177°; N11-C12-C13-N14 -37°	0.55
3	N9-C10-N11-C12 165°; C10-N11-C12-C13 -65°; N11-C12-C13-N14 -66°	1.75
4	N9-C10-N11-C12 166°; C10-N11-C12-C13 -71°; N11-C12-C13-N14 88°	2.61

**OCC[C@H]1O[C@H]1c1ccc(Cl)cc1**

conformer	shape	ΔE (kcal/mol)
1	H14-O1-C2-C3 51°; O1-C2-C3-C4 -71°; C2-C3-C4-O5 57°; O5-C6-C7-C8 8°; hydrogen bond O1-H···O5 2.07 Å	0.00
2	H14-O1-C2-C3 55°; O1-C2-C3-C4 58°; C2-C3-C4-O5 -167°; O5-C6-C7-C8 176°	0.59
3	H14-O1-C2-C3 -173°; O1-C2-C3-C4 64°; C2-C3-C4-O5 70°; O5-C6-C7-C8 -2°	1.01
4	H14-O1-C2-C3 180°; O1-C2-C3-C4 -61°; C2-C3-C4-O5 -159°; O5-C6-C7-C8 -1°	1.27
5	H14-O1-C2-C3 176°; O1-C2-C3-C4 60°; C2-C3-C4-O5 -174°; O5-C6-C7-C8 175°	1.56

**O=C(O)CC(=O)C(=O)CF**

conformer	shape	ΔE (kcal/mol)
1	O1-C2-O3-H11 0°; O1-C2-C4-C5 -6°; C2-C4-C5-O6 116°; C4-C5-C7-O8 -22°; C5-C7-C9-F10 177°	0.00
2	O1-C2-O3-H11 2°; O1-C2-C4-C5 -161°; C2-C4-C5-O6 -119°; C4-C5-C7-O8 9°; C5-C7-C9-F10 -180°	1.18
3	O1-C2-O3-H11 2°; O1-C2-C4-C5 -96°; C2-C4-C5-O6 -1°; C4-C5-C7-O8 2°; C5-C7-C9-F10 179°	1.41
4	O1-C2-O3-H11 0°; O1-C2-C4-C5 9°; C2-C4-C5-O6 130°; C4-C5-C7-O8 -47°; C5-C7-C9-F10 -28°	1.66
5	O1-C2-O3-H11 1°; O1-C2-C4-C5 -163°; C2-C4-C5-O6 -129°; C4-C5-C7-O8 26°; C5-C7-C9-F10 49°	3.01